# Computed conformers (gas phase, atoms numbered as in the SMILES, hydrogens last, ±0.4 kJ/mol)

## COc1ccc(C(=N)CN)cc1

conformer	shape	energy above the lowest (kJ/mol)
1	C1-O2-C3-C4 0°; C5-C6-C7-N8 146°; C6-C7-C9-N10 -179°; C7-C9-N10-H21 55°	0.00
2	C1-O2-C3-C4 -180°; C5-C6-C7-N8 149°; C6-C7-C9-N10 -174°; C7-C9-N10-H21 -53°	0.23
3	C1-O2-C3-C4 -179°; C5-C6-C7-N8 -28°; C6-C7-C9-N10 82°; C7-C9-N10-H21 178°	4.42

## NC[SiH2]Cc1cccs1

conformer	shape	energy above the lowest (kJ/mol)
1	H10-N1-C2-Si3 177°; N1-C2-Si3-C4 -59°; C2-Si3-C4-C5 -57°; Si3-C4-C5-C6 88°	0.00
2	H10-N1-C2-Si3 71°; N1-C2-Si3-C4 61°; C2-Si3-C4-C5 59°; Si3-C4-C5-C6 82°	0.87
3	H10-N1-C2-Si3 169°; N1-C2-Si3-C4 53°; C2-Si3-C4-C5 54°; Si3-C4-C5-C6 66°	1.83
4	H10-N1-C2-Si3 179°; N1-C2-Si3-C4 76°; C2-Si3-C4-C5 -49°; Si3-C4-C5-C6 100°	3.59
5	H10-N1-C2-Si3 67°; N1-C2-Si3-C4 62°; C2-Si3-C4-C5 -180°; Si3-C4-C5-C6 87°	5.12

## COC(=O)C/N=C/SC

conformer	shape	energy above the lowest (kJ/mol)
1	C1-O2-C3-O4 -1°; O2-C3-C5-N6 156°; C3-C5-N6-C7 107°; N6-C7-S8-C9 2°	0.00
2	C1-O2-C3-O4 -2°; O2-C3-C5-N6 152°; C3-C5-N6-C7 89°; N6-C7-S8-C9 1°	0.36
3	C1-O2-C3-O4 1°; O2-C3-C5-N6 45°; C3-C5-N6-C7 -114°; N6-C7-S8-C9 -1°	1.46

## COC(=O)C/N=C\SC

conformer	shape	energy above the lowest (kJ/mol)
1	C1-O2-C3-O4 -1°; O2-C3-C5-N6 166°; C3-C5-N6-C7 85°; N6-C7-S8-C9 172°	0.00
2	C1-O2-C3-O4 -1°; O2-C3-C5-N6 168°; C3-C5-N6-C7 84°; N6-C7-S8-C9 176°	0.05
3	C1-O2-C3-O4 2°; O2-C3-C5-N6 55°; C3-C5-N6-C7 -177°; N6-C7-S8-C9 179°	2.70
4	C1-O2-C3-O4 0°; O2-C3-C5-N6 180°; C3-C5-N6-C7 -180°; N6-C7-S8-C9 180°	2.74
5	C1-O2-C3-O4 2°; O2-C3-C5-N6 11°; C3-C5-N6-C7 78°; N6-C7-S8-C9 179°	3.14